# Geometry, calculated (isolated molecules, Å, at the energy minimum)

18
C7H5BrFNO2S
C -0.12 0.47 -0.78
C 0.67 -0.01 0.31
H 1.69 0.42 2.88
N -2.92 0.59 -2.38
C -1.36 -0.09 -0.62
O -1.83 1.32 -2.86
Br 3.52 -1.22 3.00
S 0.51 -1.61 2.42
O -1.37 -0.90 0.52
H 2.57 0.97 0.78
C 2.07 0.01 0.81
C -0.14 -0.82 1.03
H -2.19 1.73 -3.65
H -3.42 -0.64 -0.90
C -2.62 -0.05 -1.31
C 1.92 -0.45 2.27
H 0.16 1.13 -1.58
F 2.85 -0.87 0.08
SMILES: O/N=C\c1cc2c(o1)S[C@@H](Br)[C@H]2F